## Electron affinities of radicals (calculated, gas phase, 298.15 K, ±0.6 kcal/mol)

radical: anion; electron affinity (kcal/mol)
- CC(C)(C[N]N)C1(C=NO)CC1: CC(C)(C[N-]N)C1(C=NO)CC1; 10.5
- COc1nccn1C(=O)NC1C[N]CCc2ccccc21: COc1nccn1C(=O)NC1C[N-]CCc2ccccc21; 32.5
- CC(C)(C)C1COC(C[O])C1: CC(C)(C)C1COC(C[O-])C1; 48.5
- CC(C)(CNN)C1(C=N[O])CC1: CC(C)(CNN)C1(C=N[O-])CC1; 48.8
- [CH2]C(=O)Oc1nc2ccc(Br)cc2[nH]1: [CH2-]C(=O)Oc1nc2ccc(Br)cc2[nH]1; 68.7
- [C]#Cc1oc(C(C)C)cc1Cc1ccccc1: [C-]#Cc1oc(C(C)C)cc1Cc1ccccc1; 68.7
- N#CC=C([O])CCO: N#CC=C([O-])CCO; 74.7
- COc1nccn1C(=O)[N]C1CNCCc2ccccc21: COc1nccn1C(=O)[N-]C1CNCCc2ccccc21; 79.7
- CC(=O)OC1=Nc2ccc(Br)cc2[N]1: CC(=O)Oc1nc2ccc(Br)cc2[n-]1; 85.8